Deprotonation enthalpies, computed (gas phase, 298.15 K, ±0.02 eV)

NC(=O)CCO[N+](=O)[O-]:

ion formed	atom	deprotonation enthalpy (eV)
[NH-]C(=O)CCO[N+](=O)[O-]	N	15.175

O=[N+]([O-])CCO[N+](=O)[O-]:

ion formed	atom	deprotonation enthalpy (eV)
O=[N+]([O-])[CH-]CO[N+](=O)[O-]	C	14.642

O=[N+]([O-])OCCB(O)O:

ion formed	atom	deprotonation enthalpy (eV)
O=[N+]([O-])OCCB([O-])O	O	15.168

O=[N+]([O-])OCCCCO:

ion formed	atom	deprotonation enthalpy (eV)
O=[N+]([O-])OCCCC[O-]	O	15.812